Calculated positions (Å), relaxed molecules. Atoms in no particular order

| atom | x (Å) | y (Å) | z (Å) |
| --- | --- | --- | --- |
| C1 | -0.62 | -2.50 | -0.27 |
| N2 | 1.13 | 0.55 | 0.69 |
| C3 | -1.66 | -2.97 | -1.06 |
| B4 | 2.02 | 3.38 | 1.24 |
| O5 | -3.71 | -3.75 | -2.64 |
| C6 | -2.15 | -0.69 | -1.75 |
| H7 | 1.29 | 2.11 | 2.83 |
| C8 | -2.40 | -2.05 | -1.78 |
| C9 | -0.34 | -1.13 | -0.22 |
| C10 | 0.78 | -0.68 | 0.61 |
| C11 | 2.20 | 2.12 | 2.22 |
| H12 | -0.88 | 0.82 | -0.92 |
| H13 | -0.02 | -3.19 | 0.31 |
| C14 | -1.11 | -0.23 | -0.97 |
| H15 | -2.76 | -0.02 | -2.34 |
| O16 | 2.58 | 4.59 | 1.53 |
| H17 | 1.33 | -1.44 | 1.16 |
| C18 | 2.28 | 0.81 | 1.50 |
| O19 | 3.23 | 0.07 | 1.53 |
| H20 | 3.06 | 2.21 | 2.88 |
| O21 | 1.28 | 3.30 | 0.11 |
| H22 | 0.94 | 2.40 | 0.00 |
| N23 | -3.51 | -2.55 | -2.62 |
| H24 | -1.91 | -4.02 | -1.12 |
| O25 | -4.16 | -1.72 | -3.24 |
| H26 | 3.11 | 4.58 | 2.32 |

Bonds of each atom but hydrogen, with their lengths:
C1: C3 1.39, C9 1.40, H13 1.08
N2: C10 1.28, C18 1.43
C3: C1 1.39, C8 1.38, H24 1.08
B4: C11 1.61, O16 1.36, O21 1.35
O5: N23 1.22
C6: C8 1.38, C14 1.38, H15 1.08
C8: C3 1.38, C6 1.38, N23 1.48
C9: C1 1.40, C10 1.46, C14 1.40
C10: N2 1.28, C9 1.46, H17 1.09
C11: B4 1.61, H7 1.10, C18 1.50, H20 1.09
C14: C6 1.38, C9 1.40, H12 1.08
O16: B4 1.36, H26 0.95
C18: N2 1.43, C11 1.50, O19 1.20
O19: C18 1.20
O21: B4 1.35, H22 0.97
N23: O5 1.22, C8 1.48, O25 1.22
O25: N23 1.22

Double bonds: N2=C10, C18=O19, N23=O25
Aromatic bonds: C1:C3, C1:C9, C3:C8, C6:C8, C6:C14, C9:C14

SMILES: O=C(CB(O)O)/N=C/c1ccc([N+](=O)[O-])cc1

Atoms in the order of the SMILES: O19, C18, C11, B4, O16, O21, N2, C10, C9, C1, C3, C8, N23, O25, O5, C6, C14

---

| atom | x (Å) | y (Å) | z (Å) |
| --- | --- | --- | --- |
| F1 | 1.45 | 1.07 | -1.04 |
| O2 | 0.56 | -1.56 | 1.80 |
| C3 | -1.08 | 0.13 | -0.93 |
| H4 | 0.12 | -2.19 | 2.38 |
| N5 | -1.72 | 2.65 | -0.60 |
| F6 | 2.25 | -0.75 | -0.20 |
| C7 | -1.44 | 1.54 | -0.75 |
| H8 | -0.71 | -0.01 | -1.95 |
| C9 | -0.06 | -0.33 | 0.07 |
| C10 | 1.36 | 0.22 | -0.01 |
| F11 | 1.69 | 0.88 | 1.09 |
| N12 | -0.44 | -1.19 | 0.93 |
| H13 | -1.97 | -0.48 | -0.80 |

Bonds of each atom but hydrogen, with their lengths:
F1: C10 1.34
O2: H4 0.96, N12 1.38
C3: C7 1.47, H8 1.09, C9 1.50, H13 1.09
N5: C7 1.15
F6: C10 1.33
C7: C3 1.47, N5 1.15
C9: C3 1.50, C10 1.52, N12 1.27
C10: F1 1.34, F6 1.33, C9 1.52, F11 1.32
F11: C10 1.32
N12: O2 1.38, C9 1.27

Double bond: C9=N12
Triple bond: N5#C7

SMILES: N#CC/C(=N/O)C(F)(F)F

Atoms in the order of the SMILES: N5, C7, C3, C9, N12, O2, C10, F11, F6, F1

---

| atom | x (Å) | y (Å) | z (Å) |
| --- | --- | --- | --- |
| C1 | -0.39 | -0.85 | -0.80 |
| C2 | 0.41 | -0.08 | 0.20 |
| C3 | -0.07 | -0.72 | -2.22 |
| H4 | 1.45 | 0.02 | -0.12 |
| O5 | -0.16 | 1.19 | 0.43 |
| H6 | -1.18 | 1.15 | 2.22 |
| O7 | 0.35 | -0.75 | 1.44 |
| O8 | 0.72 | 0.35 | 2.32 |
| C9 | -0.17 | 1.32 | 1.84 |
| H10 | -1.40 | -1.10 | -0.49 |
| H11 | 0.23 | 2.29 | 2.14 |
| O12 | 0.32 | -1.88 | -1.49 |
| H13 | 0.74 | -0.07 | -2.52 |
| H14 | -0.86 | -0.87 | -2.95 |

Bonds of each atom but hydrogen, with their lengths:
C1: C2 1.49, C3 1.46, H10 1.09, O12 1.43
C2: C1 1.49, H4 1.09, O5 1.41, O7 1.41
C3: C1 1.46, O12 1.42, H13 1.08, H14 1.09
O5: C2 1.41, C9 1.42
O7: C2 1.41, O8 1.46
O8: O7 1.46, C9 1.40
C9: O5 1.42, H6 1.09, O8 1.40, H11 1.09
O12: C1 1.43, C3 1.42

SMILES: C1OO[C@@H]([C@H]2CO2)O1

Atoms in the order of the SMILES: C9, O8, O7, C2, C1, C3, O12, O5